Computed proton affinities of Cn1nc(C(=O)O)c(N)c1C(=O)O (isolated molecules, 298.15 K, machine-learned potential, ±0.6 kcal/mol):

ion formed                      atom  proton affinity (kcal/mol)
Cn1[nH+]c(C(=O)O)c(N)c1C(=O)O   N     211.8
Cn1nc(C(=O)O)c([NH3+])c1C(=O)O  N     211.7
Cn1nc(C(O)=[OH+])c(N)c1C(=O)O   O     208.0